Acidities of CON1CCC([N+](=O)[O-])CC1=O, computed (isolated molecules, 298.15 K, from a machine-learned potential, ±2 kJ/mol)

ion formed	atom	deprotonation enthalpy (kJ/mol)
CON1CC[C-]([N+](=O)[O-])CC1=O	C	1449
CON1CCC([N+](=O)[O-])[CH-]C1=O	C	1471